# Computed conformers (gas phase, atoms numbered as in the SMILES, hydrogens last, ±0.4 kJ/mol)

## CC[C@@H](NC#N)C(=O)O

conformer: shape, energy above the lowest (kJ/mol)
1: C1-C2-C3-N4 65°; C2-C3-N4-C5 -140°; C2-C3-C7-O8 -102°; C3-C7-O9-H17 -178°, 0.0
2: C1-C2-C3-N4 59°; C2-C3-N4-C5 43°; C2-C3-C7-O8 -133°; C3-C7-O9-H17 177°, 1.9
3: C1-C2-C3-N4 -179°; C2-C3-N4-C5 -162°; C2-C3-C7-O8 -80°; C3-C7-O9-H17 -178°, 2.9
4: C1-C2-C3-N4 60°; C2-C3-N4-C5 53°; C2-C3-C7-O8 29°; C3-C7-O9-H17 -179°, 5.5
5: C1-C2-C3-N4 64°; C2-C3-N4-C5 -165°; C2-C3-C7-O8 82°; C3-C7-O9-H17 178°, 5.7

## O[C@@H]1C[C@@H]1/C=C\c1ccc(Cl)cc1

1: H14-O1-C2-C3 150°; C3-C4-C5-C6 129°; C5-C6-C7-C8 146°, 0.0
2: H14-O1-C2-C3 137°; C3-C4-C5-C6 168°; C5-C6-C7-C8 34°, 0.9
3: H14-O1-C2-C3 -72°; C3-C4-C5-C6 124°; C5-C6-C7-C8 146°, 1.4
4: H14-O1-C2-C3 141°; C3-C4-C5-C6 -128°; C5-C6-C7-C8 -33°, 3.1
5: H14-O1-C2-C3 -76°; C3-C4-C5-C6 156°; C5-C6-C7-C8 43°, 3.4

## O[C@@H]1C[C@H]1/C=C/c1ccc(Cl)cc1

1: H14-O1-C2-C3 147°; C3-C4-C5-C6 -147°; C5-C6-C7-C8 -9°, 0.0
2: H14-O1-C2-C3 152°; C3-C4-C5-C6 -11°; C5-C6-C7-C8 -4°, 3.3
3: H14-O1-C2-C3 -76°; C3-C4-C5-C6 -17°; C5-C6-C7-C8 171°, 3.5
4: H14-O1-C2-C3 -74°; C3-C4-C5-C6 95°; C5-C6-C7-C8 16°, 6.3
5: H14-O1-C2-C3 32°; C3-C4-C5-C6 96°; C5-C6-C7-C8 6°, 14.5

## O[C@@H]1C[C@H]1/C=C\c1ccc(Cl)cc1

1: H14-O1-C2-C3 -77°; C3-C4-C5-C6 -173°; C5-C6-C7-C8 -33°, 0.0
2: H14-O1-C2-C3 157°; C3-C4-C5-C6 120°; C5-C6-C7-C8 39°, 2.6
3: H14-O1-C2-C3 -78°; C3-C4-C5-C6 117°; C5-C6-C7-C8 -152°, 2.7
4: H14-O1-C2-C3 -75°; C3-C4-C5-C6 -46°; C5-C6-C7-C8 148°, 5.0
5: H14-O1-C2-C3 148°; C3-C4-C5-C6 -47°; C5-C6-C7-C8 -32°, 5.8

## CC(C)[C@@H]1CCC[C@@H](/N=C/[C@@]2(NC(=O)c3nn[nH]n3)CCOC2)O1

1: C1-C2-C4-C5 -64°; C7-C8-N9-C10 124°; N9-C10-C11-N12 -1°; C10-C11-N12-C13 175°; C11-N12-C13-O14 1°; C2 on C4 axial; N9 on C8 equatorial, 0.0
2: C1-C2-C4-C5 -178°; C7-C8-N9-C10 145°; N9-C10-C11-N12 -2°; C10-C11-N12-C13 175°; C11-N12-C13-O14 1°; C2 on C4 equatorial; N9 on C8 axial, 1.2
3: C1-C2-C4-C5 -171°; C7-C8-N9-C10 149°; N9-C10-C11-N12 25°; C10-C11-N12-C13 57°; C11-N12-C13-O14 14°; C2 on C4 equatorial; N9 on C8 axial, 11.7
4: C1-C2-C4-C5 65°; C7-C8-N9-C10 148°; N9-C10-C11-N12 30°; C10-C11-N12-C13 55°; C11-N12-C13-O14 11°; C2 on C4 equatorial; N9 on C8 axial, 12.4
5: C1-C2-C4-C5 65°; C7-C8-N9-C10 -111°; N9-C10-C11-N12 -1°; C10-C11-N12-C13 174°; C11-N12-C13-O14 2°, 13.4

## CC(C)[C@@H]1CCC[C@@H](/N=C/[C@]2(NC(=O)c3nn[nH]n3)CCOC2)O1

1: C1-C2-C4-C5 -174°; C7-C8-N9-C10 -115°; N9-C10-C11-N12 3°; C10-C11-N12-C13 -174°; C11-N12-C13-O14 -2°; C2 on C4 equatorial; N9 on C8 axial, 0.0
2: C1-C2-C4-C5 65°; C7-C8-N9-C10 128°; N9-C10-C11-N12 1°; C10-C11-N12-C13 -175°; C11-N12-C13-O14 -1°, 2.8
3: C1-C2-C4-C5 70°; C7-C8-N9-C10 129°; N9-C10-C11-N12 161°; C10-C11-N12-C13 62°; C11-N12-C13-O14 -3°, 18.0
4: C1-C2-C4-C5 -58°; C7-C8-N9-C10 135°; N9-C10-C11-N12 2°; C10-C11-N12-C13 -175°; C11-N12-C13-O14 -2°, 21.3